Calculated vibrations (gas phase, harmonic)

**Cc1ccc(CO/C=C/S)cc1, C10H12OS**

Harmonic vibrations (cm^-1): 24, 26, 36, 116, 132, 155, 216, 216, 283, 305, 359, 365, 397, 412, 473, 529, 606, 649, 710, 763, 781, 814, 848, 856, 897, 948, 960, 968, 984, 988, 1009, 1038, 1049, 1066, 1131, 1190, 1200, 1232, 1245, 1280, 1298, 1325, 1343, 1353, 1400, 1418, 1445, 1497, 1501, 1503, 1557, 1626, 1659, 1667, 2677, 3032, 3040, 3102, 3106, 3129, 3162, 3172, 3182, 3195, 3206, 3209
Zero-point energy: 508.8 kJ/mol
Entropy at 298.15 K (vibrations below 60 cm^-1 counted as 60): 465.1 J/(mol K)
Rotational constants (GHz): 1.316, 0.419, 0.368

**Cl/C=C/OCc1ccc(Cl)cc1, C9H8Cl2O**

Harmonic vibrations (cm^-1): 29, 33, 104, 134, 161, 213, 259, 294, 336, 351, 365, 413, 458, 511, 580, 640, 678, 722, 764, 816, 842, 846, 901, 945, 961, 984, 987, 1034, 1047, 1120, 1124, 1193, 1197, 1233, 1283, 1295, 1314, 1335, 1346, 1398, 1441, 1502, 1532, 1624, 1650, 1676, 3032, 3105, 3173, 3195, 3214, 3215, 3217, 3249
Zero-point energy: 389.2 kJ/mol
Entropy at 298.15 K (vibrations below 60 cm^-1 counted as 60): 444.7 J/(mol K)
Rotational constants (GHz): 1.193, 0.323, 0.286

**Cl/C=C/OCc1ccco1, C7H7ClO2**

Harmonic vibrations (cm^-1): 32, 54, 140, 164, 180, 277, 318, 351, 420, 570, 609, 638, 744, 756, 775, 830, 886, 895, 901, 946, 952, 974, 1010, 1039, 1107, 1174, 1199, 1236, 1260, 1292, 1328, 1346, 1397, 1438, 1502, 1539, 1639, 1677, 3047, 3126, 3219, 3250, 3260, 3271, 3294
Zero-point energy: 335.3 kJ/mol
Entropy at 298.15 K (vibrations below 60 cm^-1 counted as 60): 404.1 J/(mol K)
Rotational constants (GHz): 1.840, 0.687, 0.567